**Bond dissociation enthalpy by substituent (calculated, isolated molecules, 298.15 K, from a machine-learned potential, ±0.5 kcal/mol)**

substituent: molecule | product | bond dissociation enthalpy (kcal/mol)
4-fluorophenyl: Fc1ccc(C(Cl)CCc2cccs2)cc1 | Fc1ccc([CH]CCc2cccs2)cc1 + [Cl] | 73.2
phenyl: ClC(CCc1cccs1)c1ccccc1 | [Cl] + [CH](CCc1cccs1)c1ccccc1 | 73.3
difluoromethyl: FC(F)C(Cl)CCc1cccs1 | FC(F)[CH]CCc1cccs1 + [Cl] | 84.6
H: ClCCCc1cccs1 | [Cl] + [CH2]CCc1cccs1 | 86.0
methoxymethyl: COCC(Cl)CCc1cccs1 | COC[CH]CCc1cccs1 + [Cl] | 86.8
isopropyl: CC(C)C(Cl)CCc1cccs1 | CC(C)[CH]CCc1cccs1 + [Cl] | 86.9
propargyl: C#CCC(Cl)CCc1cccs1 | C#CC[CH]CCc1cccs1 + [Cl] | 86.9
cyclobutyl: ClC(CCc1cccs1)C1CCC1 | [Cl] + [CH](CCc1cccs1)C1CCC1 | 87.1